Relaxed molecules, calculated positions (Å). Atoms in the order of the SMILES, hydrogens last

**COC(=O)/C(C)=C\c1ccccc1**

atom x y z
C1 1.152 2.738 -0.086
O2 0.576 1.594 -0.723
C3 -0.763 1.585 -0.741
O4 -1.445 2.503 -0.353
C5 -1.317 0.333 -1.336
C6 -2.344 0.557 -2.404
C7 -0.959 -0.886 -0.906
C8 -0.054 -1.206 0.208
C9 -0.084 -0.491 1.409
C10 0.780 -0.815 2.447
C11 1.683 -1.865 2.305
C12 1.705 -2.598 1.124
C13 0.835 -2.275 0.088
H14 0.839 3.651 -0.586
H15 2.224 2.602 -0.163
H16 0.844 2.779 0.957
H17 -3.172 1.142 -2.008
H18 -1.922 1.117 -3.240
H19 -2.723 -0.393 -2.775
H20 -1.397 -1.738 -1.417
H21 -0.801 0.309 1.537
H22 0.740 -0.257 3.371
H23 2.353 -2.118 3.114
H24 2.397 -3.420 1.008
H25 0.855 -2.847 -0.831

**N#CC(=O)CC(N)=O**

atom x y z
N1 -3.476 -0.953 0.605
C2 -2.481 -0.513 0.211
C3 -1.188 0.036 -0.252
O4 -1.165 0.741 -1.230
C5 -0.025 -0.365 0.610
C6 1.403 -0.065 0.170
N7 1.576 0.851 -0.805
O8 2.314 -0.628 0.741
H9 -0.175 0.110 1.584
H10 -0.089 -1.435 0.805
H11 2.516 1.023 -1.112
H12 0.791 1.198 -1.328